# Calculated bond lengths and angles of O=C1CCCCN1c1ccccc1 (isolated molecules, atoms numbered as in the SMILES, hydrogens last)

{"bond": "O1=C2", "length_angstrom": 1.217}
{"bond": "C2-C3", "length_angstrom": 1.517}
{"bond": "C3-C4", "length_angstrom": 1.519}
{"bond": "C4-C5", "length_angstrom": 1.517}
{"bond": "C5-C6", "length_angstrom": 1.513}
{"bond": "C6-N7", "length_angstrom": 1.466}
{"bond": "N7-C8", "length_angstrom": 1.424}
{"bond": "C8:C9", "length_angstrom": 1.393}
{"bond": "C9:C10", "length_angstrom": 1.392}
{"bond": "C10:C11", "length_angstrom": 1.387}
{"bond": "C11:C12", "length_angstrom": 1.392}
{"bond": "C12:C13", "length_angstrom": 1.387}
{"bond": "N7-C2", "length_angstrom": 1.379}
{"bond": "C13:C8", "length_angstrom": 1.396}

{"angle": "O1-C2-C3", "value_degrees": 119.7}
{"angle": "O1-C2-N7", "value_degrees": 122.4}
{"angle": "C3-C2-N7", "value_degrees": 117.8}
{"angle": "C2-C3-C4", "value_degrees": 116.0}
{"angle": "C3-C4-C5", "value_degrees": 108.6}
{"angle": "C4-C5-C6", "value_degrees": 109.1}
{"angle": "C5-C6-N7", "value_degrees": 112.4}
{"angle": "C6-N7-C8", "value_degrees": 116.5}
{"angle": "C6-N7-C2", "value_degrees": 122.8}
{"angle": "C8-N7-C2", "value_degrees": 119.7}
{"angle": "N7-C8-C9", "value_degrees": 119.8}
{"angle": "N7-C8-C13", "value_degrees": 120.7}
{"angle": "C9-C8-C13", "value_degrees": 119.5}
{"angle": "C8-C9-C10", "value_degrees": 120.3}